# Conformers, computed (gas phase, atoms numbered as in the SMILES, hydrogens last, from a machine-learned potential, ±0.4 kJ/mol)

## O=[N+]([O-])C[C@H]1CCC[C@@](OC(F)(F)F)([N+](=O)[O-])CCS1

| conformer | shape | energy above the lowest (kJ/mol) |
| --- | --- | --- |
| 1 | O1-N2-C4-C5 55°; N2-C4-C5-C6 60°; C8-C9-O10-C11 47°; C9-O10-C11-F12 41°; C8-C9-N15-O16 -160° | 0.0 |
| 2 | O1-N2-C4-C5 -120°; N2-C4-C5-C6 55°; C8-C9-O10-C11 48°; C9-O10-C11-F12 40°; C8-C9-N15-O16 21° | 0.9 |
| 3 | O1-N2-C4-C5 -146°; N2-C4-C5-C6 60°; C8-C9-O10-C11 -174°; C9-O10-C11-F12 81°; C8-C9-N15-O16 -77° | 5.5 |
| 4 | O1-N2-C4-C5 128°; N2-C4-C5-C6 -55°; C8-C9-O10-C11 47°; C9-O10-C11-F12 40°; C8-C9-N15-O16 -162° | 8.4 |
| 5 | O1-N2-C4-C5 156°; N2-C4-C5-C6 -59°; C8-C9-O10-C11 47°; C9-O10-C11-F12 41°; C8-C9-N15-O16 23° | 9.2 |

## NC(=O)[C@H]1CCN[C@H]1CS(N)(=O)=O

| conformer | shape | energy above the lowest (kJ/mol) |
| --- | --- | --- |
| 1 | H14-N1-C2-O3 -163°; N1-C2-C4-C5 144°; N7-C8-C9-S10 -167°; C8-C9-S10-N11 64°; C9-S10-N11-H25 108°; hydrogen bond N1-H···O13 2.16 Å | 0.0 |
| 2 | H14-N1-C2-O3 7°; N1-C2-C4-C5 -56°; N7-C8-C9-S10 -77°; C8-C9-S10-N11 176°; C9-S10-N11-H25 118°; hydrogen bond N1-H···N7 2.15 Å | 4.8 |
| 3 | H14-N1-C2-O3 7°; N1-C2-C4-C5 -57°; N7-C8-C9-S10 -77°; C8-C9-S10-N11 -69°; C9-S10-N11-H25 126°; hydrogen bond N1-H···N7 2.17 Å; hydrogen bond N7-H···O13 2.27 Å | 5.1 |
| 4 | H14-N1-C2-O3 -6°; N1-C2-C4-C5 142°; N7-C8-C9-S10 -165°; C8-C9-S10-N11 176°; C9-S10-N11-H25 -69°; hydrogen bond N1-H···O12 2.13 Å | 5.1 |
| 5 | H14-N1-C2-O3 8°; N1-C2-C4-C5 -48°; N7-C8-C9-S10 -167°; C8-C9-S10-N11 -60°; C9-S10-N11-H25 -47°; hydrogen bond N1-H···N7 2.24 Å; hydrogen bond N11-H···O3 2.18 Å | 9.1 |

## C=C[C@H](O)OC/C=C/C(N)=O

| conformer | shape | energy above the lowest (kJ/mol) |
| --- | --- | --- |
| 1 | C1-C2-C3-O4 -16°; C2-C3-O4-H16 -53°; C2-C3-O5-C6 -169°; C3-O5-C6-C7 -177°; O5-C6-C7-C8 2° | 0.0 |
| 2 | C1-C2-C3-O4 127°; C2-C3-O4-H16 -55°; C2-C3-O5-C6 -163°; C3-O5-C6-C7 85°; O5-C6-C7-C8 4° | 0.4 |
| 3 | C1-C2-C3-O4 -109°; C2-C3-O4-H16 -52°; C2-C3-O5-C6 -171°; C3-O5-C6-C7 177°; O5-C6-C7-C8 -1° | 3.8 |
| 4 | C1-C2-C3-O4 126°; C2-C3-O4-H16 -52°; C2-C3-O5-C6 -172°; C3-O5-C6-C7 71°; O5-C6-C7-C8 -125° | 4.1 |
| 5 | C1-C2-C3-O4 -18°; C2-C3-O4-H16 -53°; C2-C3-O5-C6 -170°; C3-O5-C6-C7 175°; O5-C6-C7-C8 130° | 6.0 |

## C=C[C@H](O)OC/C=C\C(N)=O

| conformer | shape | energy above the lowest (kJ/mol) |
| --- | --- | --- |
| 1 | C1-C2-C3-O4 -12°; C2-C3-O4-H16 156°; C2-C3-O5-C6 -177°; C3-O5-C6-C7 73°; O5-C6-C7-C8 -113°; hydrogen bond O4-H···O11 1.87 Å | 0.0 |
| 2 | C1-C2-C3-O4 -124°; C2-C3-O4-H16 157°; C2-C3-O5-C6 -179°; C3-O5-C6-C7 73°; O5-C6-C7-C8 -113°; hydrogen bond O4-H···O11 1.87 Å | 1.9 |
| 3 | C1-C2-C3-O4 -8°; C2-C3-O4-H16 -62°; C2-C3-O5-C6 -177°; C3-O5-C6-C7 -109°; O5-C6-C7-C8 1°; hydrogen bond O4-H···O11 1.85 Å | 5.4 |
| 4 | C1-C2-C3-O4 -6°; C2-C3-O4-H16 -52°; C2-C3-O5-C6 69°; C3-O5-C6-C7 100°; O5-C6-C7-C8 -121°; hydrogen bond O4-H···O11 1.85 Å | 6.1 |
| 5 | C1-C2-C3-O4 135°; C2-C3-O4-H16 -60°; C2-C3-O5-C6 179°; C3-O5-C6-C7 -110°; O5-C6-C7-C8 3°; hydrogen bond O4-H···O11 1.85 Å | 7.1 |

## CCOc1cn[nH]c1C(=O)O[C@H](Sc1ncc(O)nn1)B(O)O

| conformer | shape | energy above the lowest (kJ/mol) |
| --- | --- | --- |
| 1 | C1-C2-O3-C4 -179°; C2-O3-C4-C5 -2°; N7-C8-C9-O10 174°; C8-C9-O11-C12 164°; C9-O11-C12-S13 -153°; hydrogen bond O23-H···O10 1.89 Å | 0.0 |
| 2 | C1-C2-O3-C4 -177°; C2-O3-C4-C5 -117°; N7-C8-C9-O10 174°; C8-C9-O11-C12 171°; C9-O11-C12-S13 -80°; hydrogen bond O22-H···N20 1.88 Å | 1.6 |
| 3 | C1-C2-O3-C4 -78°; C2-O3-C4-C5 -4°; N7-C8-C9-O10 6°; C8-C9-O11-C12 -172°; C9-O11-C12-S13 -75° | 2.7 |
| 4 | C1-C2-O3-C4 62°; C2-O3-C4-C5 -133°; N7-C8-C9-O10 -175°; C8-C9-O11-C12 -174°; C9-O11-C12-S13 83° | 21.3 |
| 5 | C1-C2-O3-C4 179°; C2-O3-C4-C5 4°; N7-C8-C9-O10 0°; C8-C9-O11-C12 178°; C9-O11-C12-S13 -76° | 28.8 |

## CNC(F)(F)c1cc2c(nc1Cl)CC[C@H](/C=N/OC)C2

| conformer | shape | energy above the lowest (kJ/mol) |
| --- | --- | --- |
| 1 | C1-N2-C3-F4 -49°; N2-C3-C6-C7 -113°; C14-C15-C16-N17 -120°; C16-N17-O18-C19 -179° | 0.0 |
| 2 | C1-N2-C3-F4 49°; N2-C3-C6-C7 114°; C14-C15-C16-N17 -122°; C16-N17-O18-C19 180° | 0.0 |
| 3 | C1-N2-C3-F4 -49°; N2-C3-C6-C7 -114°; C14-C15-C16-N17 -2°; C16-N17-O18-C19 -180° | 1.9 |
| 4 | C1-N2-C3-F4 -49°; N2-C3-C6-C7 -113°; C14-C15-C16-N17 -4°; C16-N17-O18-C19 -180° | 2.0 |
| 5 | C1-N2-C3-F4 -66°; N2-C3-C6-C7 113°; C14-C15-C16-N17 -2°; C16-N17-O18-C19 179° | 2.0 |